Torsional profiles, calculated (gas phase, the rest relaxed at each angle, atoms numbered as in the SMILES, hydrogens last, machine-learned potential, ±0.004 eV)

C#CC(=O)O:

C2-C3-O5-H7 angle (degrees)	energy (eV)
-165	0.030
-150	0.116
-135	0.238
-120	0.367
-105	0.466
-90	0.501
-75	0.466
-60	0.384
-45	0.288
-30	0.202
-15	0.145
0	0.125
15	0.145
30	0.202
45	0.288
60	0.384
75	0.466
90	0.501
105	0.466
120	0.367
135	0.238
150	0.116
165	0.030
180	0.000

CS(=O)(=O)[C@@H]1C(=O)N[C@@H]1c1ccc(Cl)cc1:

C1-S2-C5-C6 angle (degrees)	energy (eV)
-165	0.231
-150	0.310
-135	0.342
-120	0.283
-105	0.155
-90	0.051
-75	0.000
-60	0.015
-45	0.083
-30	0.157
-15	0.195
0	0.172
15	0.115
30	0.077
45	0.076
60	0.117
75	0.202
90	0.310
105	0.390
120	0.377
135	0.255
150	0.143
165	0.112
180	0.152

ClC/C=C/c1cccs1:

Cl1-C2-C3-C4 angle (degrees)	energy (eV)
-165	0.105
-150	0.058
-135	0.019
-120	0.000
-105	0.006
-90	0.036
-75	0.079
-60	0.110
-45	0.104
-30	0.075
-15	0.047
0	0.037
15	0.047
30	0.075
45	0.104
60	0.110
75	0.079
90	0.036
105	0.006
120	0.000
135	0.019
150	0.058
165	0.105
180	0.129

C1CC([C@@H]2C[N@@]2C2CC2)C1:

C5-N6-C7-C8 angle (degrees)	energy (eV)
-165	0.125
-150	0.077
-135	0.028
-120	0.000
-105	0.001
-90	0.031
-75	0.082
-60	0.132
-45	0.156
-30	0.153
-15	0.133
0	0.105
15	0.085
30	0.097
45	0.156
60	0.234
75	0.269
90	0.212
105	0.119
120	0.076
135	0.082
150	0.111
165	0.138
180	0.148